Proton affinities, calculated (gas phase, 298.15 K, from a machine-learned potential, ±0.5 kcal/mol)

CC(=O)Oc1cnc(CN)cn1

| ion formed | atom | proton affinity (kcal/mol) |
| --- | --- | --- |
| CC(=O)Oc1c[nH+]c(CN)cn1 | N | 224.1 |
| CC(=O)Oc1cnc(C[NH3+])cn1 | N | 221.9 |
| CC(=O)Oc1cnc(CN)c[nH+]1 | N | 220.5 |

CCc1cnsc1

| ion formed | atom | proton affinity (kcal/mol) |
| --- | --- | --- |
| CCc1c[nH+]sc1 | N | 214.0 |

COC1CCC(=O)C(C2CC2)C1

| ion formed | atom | proton affinity (kcal/mol) |
| --- | --- | --- |
| COC1CCC(=[OH+])C(C2CC2)C1 | O | 212.4 |
| C[OH+]C1CCC(=O)C(C2CC2)C1 | O | 198.4 |